# Bonds broken and formed, calculated (gas phase, 298.15 K, bond dissociation enthalpies in kJ/mol, ±2 kJ/mol)

O=CC1CCC(=O)O1 + S → O=C1CCC(S)O1 + C=O; broken C-C in O=CC1CCC(=O)O1 332, S-H in S 380; formed C-S in O=C1CCC(S)O1 305, C-H in C=O 368; ΔH 712 - 673 = 39 kJ/mol